Reaction enthalpies from bond strengths, calculated (isolated molecules, 298.15 K, bond dissociation enthalpies in kJ/mol, ±2 kJ/mol):

CC(=O)c1nc(N)cs1 + hydrogen bromide, Br → CC(=O)c1nc(Br)cs1 + ammonia, N
Broken: C-N in CC(=O)c1nc(N)cs1 449.5, Br-H in hydrogen bromide, Br 364.7
Formed: C-Br in CC(=O)c1nc(Br)cs1 342.8, N-H in ammonia, N 448.6
ΔH = 814.2 - 791.4 = 22.8 kJ/mol

CC(=O)c1nc(S)cs1 + hydrogen fluoride, F → fluoromethane, CF + O=Cc1nc(S)cs1
Broken: C-C in CC(=O)c1nc(S)cs1 372.1, F-H in hydrogen fluoride, F 570.3
Formed: C-F in fluoromethane, CF 461.5, C-H in O=Cc1nc(S)cs1 388.2
ΔH = 942.4 - 849.7 = 92.7 kJ/mol

CC(=O)c1nccs1 + bromine, BrBr → CC(=O)Br + Brc1nccs1
Broken: C-C in CC(=O)c1nccs1 411.8, Br-Br in bromine, BrBr 192.5
Formed: C-Br in CC(=O)Br 290.0, C-Br in Brc1nccs1 327.7
ΔH = 604.3 - 617.7 = -13.4 kJ/mol